Conformers (computed, isolated molecules, atoms numbered as in the SMILES, hydrogens last, machine-learned potential, ±0.1 kcal/mol)

**CN(C)c1c[nH]c(S)n1**

{"conformer": "1", "shape": "C1-N2-C4-C5 -12°; N6-C7-S8-H18 -115°", "relative_energy_kcal_per_mol": 0.00}
{"conformer": "2", "shape": "C1-N2-C4-C5 144°; N6-C7-S8-H18 -177°", "relative_energy_kcal_per_mol": 0.29}

18
CN(C)c1c[nH]c(S)n1 conformer 1, 0.00 kcal/mol
C 0.167 -1.459 -1.727
N 0.142 -1.222 -0.301
C -0.860 -2.007 0.400
C 0.175 0.122 0.044
C 0.448 1.209 -0.759
N 0.428 2.290 0.098
C 0.128 1.827 1.334
S -0.063 2.917 2.691
N -0.042 0.522 1.338
H 1.056 -1.005 -2.162
H -0.718 -1.053 -2.236
H 0.211 -2.531 -1.906
H -0.790 -1.812 1.464
H -1.878 -1.768 0.065
H -0.669 -3.062 0.214
H 0.648 1.312 -1.808
H 0.622 3.248 -0.128
H 0.995 2.472 3.379

18
CN(C)c1c[nH]c(S)n1 conformer 2, 0.29 kcal/mol
C -1.267 0.668 1.613
N -0.893 0.845 0.220
C -2.013 0.761 -0.689
C 0.209 0.102 -0.184
C 0.438 -0.507 -1.392
N 1.720 -1.035 -1.283
C 2.166 -0.742 -0.042
S 3.747 -1.254 0.507
N 1.291 -0.059 0.655
H -1.994 1.434 1.880
H -1.710 -0.319 1.798
H -0.388 0.777 2.239
H -2.804 1.419 -0.337
H -1.709 1.092 -1.681
H -2.414 -0.260 -0.767
H -0.145 -0.608 -2.286
H 2.211 -1.556 -1.984
H 3.555 -0.759 1.732

**CN(C)c1nc(C(=O)O)c[nH]1**

{"conformer": "1", "shape": "C1-N2-C4-N5 -152°; N5-C6-C7-O8 180°; C6-C7-O9-H18 0°; hydrogen bond O9-H···N5 2.08 Å", "relative_energy_kcal_per_mol": 0.00}
{"conformer": "2", "shape": "C1-N2-C4-N5 -145°; N5-C6-C7-O8 179°; C6-C7-O9-H18 180°", "relative_energy_kcal_per_mol": 2.15}
{"conformer": "3", "shape": "C1-N2-C4-N5 -146°; N5-C6-C7-O8 0°; C6-C7-O9-H18 -180°", "relative_energy_kcal_per_mol": 2.58}

**CN(C)c1nc(CO)c[nH]1**

{"conformer": "1", "shape": "C1-N2-C4-N5 20°; N5-C6-C7-O8 -52°; C6-C7-O8-H19 41°", "relative_energy_kcal_per_mol": 0.00}
{"conformer": "2", "shape": "C1-N2-C4-N5 -152°; N5-C6-C7-O8 -54°; C6-C7-O8-H19 43°", "relative_energy_kcal_per_mol": 0.05}
{"conformer": "3", "shape": "C1-N2-C4-N5 16°; N5-C6-C7-O8 180°; C6-C7-O8-H19 179°", "relative_energy_kcal_per_mol": 1.99}